## Isomers of C17H26N4O2S (computed, isolated molecules, 298.15 K, ±0.015 eV)

isomer                                                   enthalpy above the lowest of these (eV)
O=S(=O)(N[C@@H]1CCCC[C@H]2NCN[C@H]21)c1ccc2c(c1)CNCC2    0.000
O=S(=O)(N[C@@H]1CCCC[C@@H]2NCN[C@@H]21)c1ccc2c(c1)CNCC2  0.111
O=S(=O)(N[C@@H]1CCCC[C@H]2NCN[C@@H]21)c1ccc2c(c1)CNCC2   0.170
O=S(=O)(N[C@@H]1CCCC[C@@H]2NCN[C@H]21)c1ccc2c(c1)CNCC2   0.172